# Isomers, computed (gas phase, 298.15 K)

## C16H25N3O (±0.013 eV)

isomer: enthalpy above the lowest of these (eV)
c1nnc(CN[C@@H]2CC[C@@H]3CCC[C@H]4CCCC[C@@]432)o1: 0.800
c1nnc(CN[C@@H]2CC[C@@H]3CCC[C@H]4CCCC[C@]432)o1: 0.211
c1nnc(CN[C@@H]2CC[C@@H]3CCC[C@@H]4CCCC[C@@]432)o1: 0.194
c1nnc(CN[C@@H]2CC[C@H]3CCC[C@@H]4CCCC[C@@]432)o1: 0.000

## C13H12 (±0.01 eV)

C#CC(=C)/C=C\c1ccc(C)cc1: 0.244
C#CC(=C)/C=C/c1ccc(C)cc1: 0.000

## C18H26N2O2 (±0.014 eV)

C#C[C@@H](C[C@H](CC)Oc1cc(C)c(C(N)=O)cn1)C(C)(C)C: 0.032
C#C[C@@H](C[C@@H](CC)Oc1cc(C)c(C(N)=O)cn1)C(C)(C)C: 0.000

## C3H8N2O3S (±0.018 eV)

CN(C[S@@](C)=O)[N+](=O)[O-]: 4.116
NS(=O)(=O)[C@@H]1CNOC1: 1.944
C[S@@](=O)N(CN)C(=O)O: 0.000

## C11H16N4O2 (±0.012 eV)

O=C(Oc1ncn[nH]1)[C@@H]1NC[C@@H]2CCCC[C@@H]21: 0.108
O=C(Oc1ncn[nH]1)[C@@H]1NC[C@H]2CCCC[C@@H]21: 0.026
O=C(Oc1ncn[nH]1)[C@@H]1NC[C@H]2CCCC[C@H]21: 0.017
O=C(Oc1ncn[nH]1)[C@@H]1NC[C@@H]2CCCC[C@H]21: 0.000

## C15H18 (±0.03 eV)

C(Cc1ccccc1)=C(C1CC1)C1CC1: 2.815
Cc1ccc(C=C(C2CC2)C2CC2)cc1: 2.619
C=CC/C=C/[C@@H]1C[C@@H]1c1ccc(C)cc1: 2.409
C#CC[C@@H]1CC[C@H](Cc2ccccc2)C1: 2.113
C#C[C@@H]1CCC[C@H](Cc2ccccc2)C1: 1.872
C#C[C@H]1CC[C@H](c2ccc(C)cc2)CC1: 1.811
C=C(C)C1=CCC[C@@H]1c1ccc(C)cc1: 1.104
CCc1ccc2cccc(C(C)C)c2c1: 0.000